Heats of reaction (computed, gas phase, 298.15 K, ±3 kJ/mol):

| reaction | heat of reaction (kJ/mol) | Gibbs energy of reaction (kJ/mol) |
| --- | --- | --- |
| O=Cc1cc(F)on1 + CN → CN=Cc1cc(F)on1 + O | -35 | -29 |
| O=Cc1cc(F)on1 + CO → COC(O)c1cc(F)on1 | -46 | 6 |